## Calculated bonds broken and formed (gas phase, 298.15 K, bond dissociation enthalpies in kJ/mol, ±3 kJ/mol)

CC(C)c1c[nH]c2cc(C(N)=O)ccc12 + C -> CNC(=O)c1ccc2c(C(C)C)c[nH]c2c1 + [H][H]; broken N-H in CC(C)c1c[nH]c2cc(C(N)=O)ccc12 459.9, C-H in C 438.0; formed N-C in CNC(=O)c1ccc2c(C(C)C)c[nH]c2c1 387.3, H-H in [H][H] 435.4; ΔH 897.9 - 822.7 = 75.2 kJ/mol